# Enthalpies of homolysis, computed (gas phase, 298.15 K, some bonds left out, ±0.6 kcal/mol)

## N#CC(C=O)NC(=O)c1ccccc1

bond: radicals formed | enthalpy of homolysis (kcal/mol)
C-C: N#C[CH]NC(=O)c1ccccc1 + formyl radical ([CH]=O) | 65.2
C-H: N#C[C](C=O)NC(=O)c1ccccc1 + hydrogen atom ([H]) | 75.9
C-N: N#C[CH]C=O + [NH]C(=O)c1ccccc1 | 79.5
C-H: N#CC([C]=O)NC(=O)c1ccccc1 + hydrogen atom ([H]) | 92.0
C-C: [C]#N + O=C[CH]NC(=O)c1ccccc1 | 92.6
C-N: N#CC([NH])C=O + O=[C]c1ccccc1 | 97.3
C-C: N#CC(C=O)N[C]=O + phenyl radical ([c]1ccccc1) | 103.6
N-H: N#CC(C=O)[N]C(=O)c1ccccc1 + hydrogen atom ([H]) | 108.1
C-H: N#CC(C=O)NC(=O)c1[c]cccc1 + hydrogen atom ([H]) | 111.3
C-H: N#CC(C=O)NC(=O)c1cc[c]cc1 + hydrogen atom ([H]) | 113.0
C-H: N#CC(C=O)NC(=O)c1c[c]ccc1 + hydrogen atom ([H]) | 113.1

## C=C(C)C1CC1c1ccc(N)cc1

C-H: [CH2]C(=C)C1CC1c1ccc(N)cc1 + hydrogen atom ([H]) | 88.8
N-H: C=C(C)C1CC1c1ccc([NH])cc1 + hydrogen atom ([H]) | 89.2
C-H: C=C(C)[C]1CC1c1ccc(N)cc1 + hydrogen atom ([H]) | 95.1
C-H: C=C(C)C1C[C]1c1ccc(N)cc1 + hydrogen atom ([H]) | 95.2
C-C: C=[C]C1CC1c1ccc(N)cc1 + methyl radical ([CH3]) | 98.3
C-N: C=C(C)C1CC1c1cc[c]cc1 + amino radical ([NH2]) | 103.8
C-C: C=[C]C + Nc1ccc(C2[CH]C2)cc1 | 107.1
C-H: C=C(C)C1[CH]C1c1ccc(N)cc1 + hydrogen atom ([H]) | 108.4
C-H: C=C(C)C1CC1c1[c]cc(N)cc1 + hydrogen atom ([H]) | 111.7
C-H: [CH]=C(C)C1CC1c1ccc(N)cc1 + hydrogen atom ([H]) | 112.0
C-H: C=C(C)C1CC1c1c[c]c(N)cc1 + hydrogen atom ([H]) | 113.0
C-C: C=C(C)C1[CH]C1 + Nc1cc[c]cc1 | 113.0

## COC(C)(O)c1ccc([N+](=O)[O-])cc1

C-N: COC(C)(O)c1cc[c]cc1 + O=[N+][O-] | 74.0
C-O: methoxy radical (C[O]) + C[C](O)c1ccc([N+](=O)[O-])cc1 | 76.8
C-C: CO[C](O)c1ccc([N+](=O)[O-])cc1 + methyl radical ([CH3]) | 76.9
C-O: methyl radical ([CH3]) + CC([O])(O)c1ccc([N+](=O)[O-])cc1 | 85.4
C-O: CO[C](C)c1ccc([N+](=O)[O-])cc1 + hydroxyl radical ([OH]) | 87.8
C-H: [CH2]OC(C)(O)c1ccc([N+](=O)[O-])cc1 + hydrogen atom ([H]) | 97.8
C-C: CO[C](C)O + O=[N+]([O-])c1cc[c]cc1 | 101.2
C-H: [CH2]C(O)(OC)c1ccc([N+](=O)[O-])cc1 + hydrogen atom ([H]) | 103.3
O-H: COC(C)([O])c1ccc([N+](=O)[O-])cc1 + hydrogen atom ([H]) | 107.7
C-H: COC(C)(O)c1[c]cc([N+](=O)[O-])cc1 + hydrogen atom ([H]) | 114.5
C-H: COC(C)(O)c1c[c]c([N+](=O)[O-])cc1 + hydrogen atom ([H]) | 115.4

## C=CC1CC(C2CC2)CCC1Br

C-Br: C=CC1[CH]CCC(C2CC2)C1 + bromine atom ([Br]) | 72.0
C-H: C=C[C]1CC(C2CC2)CCC1Br + hydrogen atom ([H]) | 82.5
C-H: C=CC1C[C](C2CC2)CCC1Br + hydrogen atom ([H]) | 96.4
C-H: C=CC1CC(C2CC2)C[CH]C1Br + hydrogen atom ([H]) | 96.8
C-H: C=CC1CC(C2CC2)CC[C]1Br + hydrogen atom ([H]) | 97.9
C-C: C=CC1C[CH]CCC1Br + [CH]1CC1 | 98.3
C-H: C=CC1[CH]C(C2CC2)CCC1Br + hydrogen atom ([H]) | 100.9
C-H: C=CC1CC(C2CC2)[CH]CC1Br + hydrogen atom ([H]) | 101.0
C-H: C=CC1CC([C]2CC2)CCC1Br + hydrogen atom ([H]) | 106.6
C-H: C=[C]C1CC(C2CC2)CCC1Br + hydrogen atom ([H]) | 108.4
C-H: C=CC1CC(C2[CH]C2)CCC1Br + hydrogen atom ([H]) | 108.9
C-H: [CH]=CC1CC(C2CC2)CCC1Br + hydrogen atom ([H]) | 111.3

## N#Cc1ccc(C2C(=O)NC(=O)C2C(F)F)cc1

C-H: N#Cc1ccc([C]2C(=O)NC(=O)C2C(F)F)cc1 + hydrogen atom ([H]) | 83.4
C-C: N#Cc1ccc(C2[CH]C(=O)NC2=O)cc1 + F[CH]F | 88.5
C-H: N#Cc1ccc(C2[C](C(F)F)C(=O)NC2=O)cc1 + hydrogen atom ([H]) | 96.3
C-C: N#Cc1cc[c]cc1 + O=C1[CH]C(C(F)F)C(=O)N1 | 97.5
C-H: N#Cc1ccc(C2C(=O)NC(=O)C2[C](F)F)cc1 + hydrogen atom ([H]) | 103.6
C-H: N#Cc1c[c]c(C2C(=O)NC(=O)C2C(F)F)cc1 + hydrogen atom ([H]) | 112.7
C-H: N#Cc1[c]cc(C2C(=O)NC(=O)C2C(F)F)cc1 + hydrogen atom ([H]) | 114.8
C-F: N#Cc1ccc(C2C(=O)NC(=O)C2[CH]F)cc1 + fluorine atom ([F]) | 120.7
N-H: N#Cc1ccc(C2C(=O)[N]C(=O)C2C(F)F)cc1 + hydrogen atom ([H]) | 123.3
C-C: [C]#N + O=C1NC(=O)C(C(F)F)C1c1cc[c]cc1 | 133.4

## CC=C(C)O

O-H: CC=C(C)[O] + hydrogen atom ([H]) | 80.8
C-H: [CH2]C=C(C)O + hydrogen atom ([H]) | 85.2
C-H: [CH2]C(O)=CC + hydrogen atom ([H]) | 88.5
C-C: methyl radical ([CH3]) + [CH]=C(C)O | 102.3
C-C: CC=[C]O + methyl radical ([CH3]) | 102.5
C-O: C[C]=CC + hydroxyl radical ([OH]) | 108.9
C-H: C[C]=C(C)O + hydrogen atom ([H]) | 110.3